## Reaction energies (computed, isolated molecules, 298.15 K, from a machine-learned potential, ±0.7 kcal/mol)

| reaction | reaction enthalpy (kcal/mol) | ΔG (kcal/mol) |
| --- | --- | --- |
| C=Cn1ncc(C)n1 + water, O → Cc1cnn(C(C)O)n1 | -13.6 | -2.7 |
| C=Cn1ncc(C)n1 + chlorine, ClCl → C=Cn1nc(C)c(Cl)n1 + hydrogen chloride, Cl | -27.2 | -26.7 |
| OCCCO[SiH3] → O=CCCO[SiH3] + hydrogen, [H][H] | 18.4 | 9.0 |
| OCCCO[SiH3] → C=CCO[SiH3] + water, O | 10.6 | -0.7 |
| CN(C)N1CCN([N+](=O)[O-])CC1 + chlorine, ClCl → CN(C)N1CCN([N+](=O)[O-])C(Cl)C1 + hydrogen chloride, Cl | -26.4 | -25.7 |
| CN(C)N1CCN([N+](=O)[O-])CC1 + chlorine, ClCl → CN(CCl)N1CCN([N+](=O)[O-])CC1 + hydrogen chloride, Cl | -33.7 | -33.1 |
| Cn1nnc(S)n1 + chlorine, ClCl → Sc1nnn(CCl)n1 + hydrogen chloride, Cl | -24.2 | -23.5 |
| N#CCc1ccc(CC(=O)O)s1 + water, O → NC(=O)Cc1ccc(CC(=O)O)s1 | -20.5 | -9.2 |
| N#CCc1ccc(CC(=O)O)s1 + chlorine, ClCl → N#CCc1ccc(C(Cl)C(=O)O)s1 + hydrogen chloride, Cl | -23.5 | -22.8 |
| CC(=O)C=CC=Nc1ccc(C)cc1 + hydrogen chloride, Cl → CC(=O)C(Cl)CC=Nc1ccc(C)cc1 | -10.4 | 0.5 |
| CC(=O)C=CC=Nc1ccc(C)cc1 + methane, C → C=CC=Nc1ccc(C)cc1 + acetone, CC(C)=O | 5.4 | 2.7 |
| Cc1nc(S(C)(=O)=O)c[nH]1 + chlorine, ClCl → Cc1nc(S(C)(=O)=O)c(Cl)[nH]1 + hydrogen chloride, Cl | -23.3 | -22.5 |
| Cc1nc(S(C)(=O)=O)c[nH]1 + nitric acid, O[N+](=O)[O-] → Cc1nc(S(C)(=O)=O)c([N+](=O)[O-])[nH]1 + water, O | -21.0 | -19.3 |
| CC(Br)=NO + methane, C → ethane, CC + ON=CBr | 8.8 | 8.1 |
| CC(Br)=NO + hydrogen chloride, Cl → CC(Cl)=NO + hydrogen bromide, Br | 1.2 | 1.2 |